**Enthalpies of isomers (calculated, gas phase, 298.15 K)**

**C7H6N6O (±0.6 kcal/mol)**

| isomer | relative enthalpy (kcal/mol) |
| --- | --- |
| CC(=O)Nc1ncnc2nncnc12 | 17.2 |
| CC(=O)Nc1nncc2nncnc12 | 42.8 |
| O=C(Nc1nn[nH]n1)c1ccncc1 | 28.2 |
| O=C(Nc1ccccn1)c1nn[nH]n1 | 20.0 |
| O=C(Nc1cnccn1)c1ncn[nH]1 | 0.0 |
| C=Cc1nccnc1Nc1nnon1 | 80.0 |
| O=C(Cn1cnnn1)c1ncccn1 | 46.8 |
| O=C(Nc1c[nH]cn1)c1nccnn1 | 22.7 |

**C9H18NOP (±0.2 kcal/mol)**

| isomer | relative enthalpy (kcal/mol) |
| --- | --- |
| CP(C)[C@@H]1C(=O)N[C@@H]1C(C)(C)C | 4.3 |
| CP(C)[C@@H]1C(=O)N[C@H]1C(C)(C)C | 0.0 |

**C14H10N6O2S (±1 kcal/mol)**

| isomer | relative enthalpy (kcal/mol) |
| --- | --- |
| O=C(C[C@@H](c1c[nH]nn1)c1cnsn1)c1cccc2conc12 | 41.0 |
| O=S(=O)(c1cncc(/N=C/c2cncnc2)c1)c1ccncn1 | 20.3 |
| O=S(=O)(Nc1ccc2ncnnc2c1)c1ccc2nc[nH]c2c1 | 0.0 |

**C15H20N2O3S3 (±0.3 kcal/mol)**

| isomer | relative enthalpy (kcal/mol) |
| --- | --- |
| CS[C@@]12CSO[C@@H]1C[C@@H](CNc1cccnc1C(C)=O)[C@@H](O)S2 | 0.0 |
| CS[C@@]12CSO[C@H]1C[C@@H](CNc1cccnc1C(C)=O)[C@@H](O)S2 | 1.5 |
| CS[C@@]12CSO[C@@H]1C[C@H](CNc1cccnc1C(C)=O)[C@@H](O)S2 | 1.6 |
| CS[C@@]12CSO[C@H]1C[C@@H](CNc1cccnc1C(C)=O)[C@H](O)S2 | 3.6 |

**C7H13Br (±0.4 kcal/mol)**

| isomer | relative enthalpy (kcal/mol) |
| --- | --- |
| C=C(C)C[C@@H](Br)CC | 0.0 |
| BrCCCCC1CC1 | 12.1 |
| CC(C)(CBr)C1CC1 | 8.9 |

**C15H25NO4S (±0.3 kcal/mol)**

| isomer | relative enthalpy (kcal/mol) |
| --- | --- |
| O=C(NC1CCOCOCC1)[C@@]12CSCC[C@H]1CCCO2 | 0.2 |
| O=C(NC1CCOCOCC1)[C@@]12CSCC[C@@H]1CCCO2 | 0.0 |